Molecules in contact (calculated, gas phase, best geometry found, against the relaxed molecules far apart, ±0.1 kcal/mol)

pair	interaction energy (kcal/mol)
C[Si](C)(C)C[SiH3] with c1cnc[nH]1	-4.2
C/C=C(/O)CN with CO	-8.5